# Reaction enthalpies from bond strengths, calculated (isolated molecules, 298.15 K, bond dissociation enthalpies in kJ/mol, machine-learned potential, ±2 kJ/mol)

NCC1=CC1CCl + C (methane) -> CC1C=C1CN + CCl (chloromethane)
Broken: C-C in NCC1=CC1CCl 375.8, C-H in C (methane) 438.0
Formed: C-C in CC1C=C1CN 373.9, C-H in CCl (chloromethane) 414.8
ΔH = 813.8 - 788.7 = 25.1 kJ/mol

c1noc2c1CCS2 + CCl (chloromethane) -> C (methane) + ClC1Cc2cnoc2S1
Broken: H-C in c1noc2c1CCS2 383.1, C-Cl in CCl (chloromethane) 349.7
Formed: H-C in C (methane) 438.0, C-Cl in ClC1Cc2cnoc2S1 309.5
ΔH = 732.8 - 747.5 = -14.7 kJ/mol

COCOC(=O)COC + O (water) -> COCOC(=O)C(O)OC + [H][H] (hydrogen)
Broken: C-H in COCOC(=O)COC 366.8, O-H in O (water) 496.4
Formed: C-O in COCOC(=O)C(O)OC 380.0, H-H in [H][H] (hydrogen) 435.4
ΔH = 863.2 - 815.4 = 47.8 kJ/mol

CC#CCS + Cl (hydrogen chloride) -> CC#CCl + CS (methanethiol)
Broken: C-C in CC#CCS 486.4, Cl-H in Cl (hydrogen chloride) 431.1
Formed: C-Cl in CC#CCl 458.8, C-H in CS (methanethiol) 396.7
ΔH = 917.5 - 855.5 = 62.0 kJ/mol